Vibrations, calculated (isolated molecules, harmonic):

**CC(C)(C)c1c[nH]c(C(=O)O)n1, C8H12N2O2**

Frequencies (harmonic, cm-1): 41, 84, 116, 134, 200, 223, 234, 280, 294, 294, 337, 344, 420, 445, 466, 555, 602, 613, 660, 671, 727, 749, 793, 799, 846, 950, 958, 965, 991, 1013, 1050, 1055, 1108, 1182, 1194, 1250, 1251, 1291, 1336, 1353, 1397, 1400, 1424, 1427, 1484, 1494, 1495, 1508, 1510, 1518, 1519, 1552, 1593, 1832, 3028, 3030, 3034, 3103, 3107, 3108, 3113, 3122, 3126, 3285, 3657, 3677
Zero-point energy: 125.0 kcal/mol
Entropy at 298.15 K (vibrations below 60 cm^-1 counted as 60): 443.4 J/(mol K)
Rotational constants (GHz): 2.093, 0.536, 0.470

**CC(C)(C)c1c[nH]c(C(N)=O)n1, C8H13N3O**

Frequencies (harmonic, cm-1): 41, 76, 118, 121, 198, 224, 233, 256, 280, 293, 293, 337, 344, 407, 445, 452, 546, 585, 610, 624, 671, 685, 728, 788, 795, 846, 949, 957, 965, 989, 1010, 1049, 1055, 1095, 1113, 1188, 1222, 1250, 1262, 1334, 1338, 1395, 1398, 1425, 1426, 1484, 1494, 1495, 1506, 1507, 1510, 1520, 1555, 1588, 1622, 1756, 3027, 3028, 3033, 3102, 3105, 3105, 3110, 3122, 3125, 3284, 3599, 3655, 3747
Zero-point energy: 132.2 kcal/mol
Entropy at 298.15 K (vibrations below 60 cm^-1 counted as 60): 453.3 J/(mol K)
Rotational constants (GHz): 2.100, 0.533, 0.468

**CC(C)(C)c1c[nH]c(C2CC2)n1, C10H16N2**

Frequencies (harmonic, cm-1): 24, 58, 105, 112, 183, 218, 233, 285, 290, 316, 332, 338, 391, 413, 446, 483, 512, 578, 688, 690, 744, 761, 798, 827, 845, 918, 922, 949, 956, 964, 990, 1005, 1049, 1054, 1062, 1091, 1106, 1118, 1120, 1188, 1213, 1216, 1232, 1249, 1258, 1328, 1348, 1393, 1397, 1421, 1424, 1463, 1480, 1482, 1495, 1496, 1506, 1508, 1520, 1526, 1593, 1609, 3025, 3026, 3030, 3099, 3101, 3103, 3106, 3122, 3125, 3149, 3151, 3175, 3242, 3254, 3282, 3678
Zero-point energy: 154.4 kcal/mol
Entropy at 298.15 K (vibrations below 60 cm^-1 counted as 60): 453.5 J/(mol K)
Rotational constants (GHz): 1.891, 0.559, 0.494

**CC(C)(C)c1c[nH]c(C=O)n1, C8H12N2O**

Frequencies (harmonic, cm-1): 49, 85, 133, 177, 232, 235, 283, 286, 295, 304, 338, 344, 445, 447, 540, 613, 625, 687, 732, 779, 802, 847, 950, 958, 966, 990, 1011, 1018, 1050, 1055, 1111, 1194, 1240, 1250, 1287, 1329, 1367, 1397, 1397, 1404, 1426, 1484, 1492, 1495, 1498, 1508, 1510, 1518, 1546, 1585, 1733, 3009, 3026, 3029, 3033, 3101, 3104, 3106, 3111, 3124, 3127, 3280, 3654
Zero-point energy: 121.2 kcal/mol
Entropy at 298.15 K (vibrations below 60 cm^-1 counted as 60): 427.0 J/(mol K)
Rotational constants (GHz): 2.736, 0.617, 0.565

**CC(C)(C)c1c[nH]c(CN)n1, C8H15N3**

Frequencies (harmonic, cm-1): 51, 62, 125, 150, 205, 233, 264, 281, 287, 291, 307, 340, 347, 432, 444, 529, 588, 607, 678, 713, 732, 768, 847, 870, 948, 956, 964, 981, 1001, 1005, 1048, 1054, 1079, 1106, 1176, 1191, 1234, 1249, 1272, 1309, 1342, 1369, 1393, 1397, 1416, 1423, 1482, 1490, 1495, 1498, 1506, 1508, 1514, 1524, 1582, 1604, 1663, 3025, 3026, 3030, 3037, 3076, 3099, 3101, 3103, 3107, 3122, 3126, 3282, 3510, 3600, 3662
Zero-point energy: 144.1 kcal/mol
Entropy at 298.15 K (vibrations below 60 cm^-1 counted as 60): 442.2 J/(mol K)
Rotational constants (GHz): 2.644, 0.596, 0.551

**CC(C)(C)c1c[nH]c(Cc2ccccc2)n1, C14H18N2**

Frequencies (harmonic, cm-1): 12, 21, 45, 63, 119, 142, 217, 230, 242, 269, 291, 292, 327, 339, 347, 367, 411, 442, 482, 493, 541, 578, 616, 628, 673, 710, 718, 728, 765, 791, 837, 847, 863, 929, 943, 949, 956, 964, 989, 990, 1008, 1012, 1019, 1049, 1050, 1054, 1099, 1114, 1172, 1187, 1193, 1199, 1230, 1236, 1249, 1276, 1318, 1336, 1343, 1364, 1373, 1394, 1397, 1423, 1476, 1482, 1486, 1493, 1495, 1499, 1506, 1508, 1524, 1533, 1572, 1605, 1633, 1654, 3024, 3025, 3030, 3046, 3098, 3100, 3102, 3103, 3106, 3122, 3125, 3171, 3173, 3188, 3197, 3208, 3282, 3658
Zero-point energy: 183.7 kcal/mol
Entropy at 298.15 K (vibrations below 60 cm^-1 counted as 60): 512.3 J/(mol K)
Rotational constants (GHz): 1.589, 0.224, 0.223